## Bonds broken and formed (computed, gas phase, 298.15 K, bond dissociation enthalpies in kJ/mol, ±1.9 kJ/mol)

[SiH3]C=CC1CCC1 + S → [SiH3]C=CS + C1CCC1; broken C-C in [SiH3]C=CC1CCC1 417.4, S-H in S 380.5; formed C-S in [SiH3]C=CS 356.2, C-H in C1CCC1 417.6; ΔH 797.9 - 773.8 = 24.1 kJ/mol